Bond lengths and angles of CC#C[C@H](Cl)CCc1ccc(C#N)cc1, calculated (isolated molecules, atoms numbered as in the SMILES, hydrogens last):

bond	length (Å)
C1-C2	1.459
C2#C3	1.206
C3-C4	1.453
C4-Cl5	1.809
C4-C6	1.524
C6-C7	1.530
C7-C8	1.504
C8:C9	1.397
C9:C10	1.386
C10:C11	1.397
C11-C12	1.434
C12#N13	1.158
C11:C14	1.395
C14:C15	1.388
C15:C8	1.395

angle	value (degrees)
C1-C2-C3	179.2
C2-C3-C4	178.6
C3-C4-Cl5	109.5
C3-C4-C6	112.1
Cl5-C4-C6	110.0
C4-C6-C7	113.9
C6-C7-C8	112.4
C7-C8-C9	120.4
C7-C8-C15	120.9
C9-C8-C15	118.7
C8-C9-C10	121.0
C9-C10-C11	119.6
C10-C11-C12	119.9
C10-C11-C14	120.1